## Bonds broken and formed (computed, gas phase, 298.15 K, bond dissociation enthalpies in kJ/mol, machine-learned potential, ±2 kJ/mol)

CC(=O)NC(Cl)CO + water, O → CC(=O)NC(O)Cl + methanol, CO
Broken: C-C in CC(=O)NC(Cl)CO 359.2, O-H in water, O 496.4
Formed: C-O in CC(=O)NC(O)Cl 401.5, C-H in methanol, CO 401.6
ΔH = 855.6 - 803.1 = 52.5 kJ/mol